Relaxed molecules, computed positions (Å). Atoms in the order of the SMILES, hydrogens last

C=C/C=C\O:

11
C=C/C=C\O
C 1.792 -0.746 -0.547
C 0.760 -0.181 0.092
C -0.570 -0.052 -0.472
C -1.621 0.518 0.133
O -1.647 1.079 1.370
H 2.766 -0.819 -0.087
H 1.678 -1.148 -1.544
H 0.938 0.203 1.092
H -0.735 -0.446 -1.465
H -2.587 0.584 -0.343
H -0.777 1.010 1.771

SC1C=COC=C1:

13
SC1C=COC=C1
S -1.272 0.001 -2.131
C -0.134 -0.646 -0.834
C -0.835 -0.818 0.472
C -0.481 -0.142 1.563
O 0.569 0.729 1.638
C 1.310 0.858 0.498
C 1.052 0.239 -0.653
H -1.542 1.149 -1.499
H 0.155 -1.611 -1.256
H -1.686 -1.480 0.531
H -0.991 -0.220 2.510
H 2.143 1.525 0.649
H 1.709 0.418 -1.490

NC(=O)/C=C/C(=O)CB(O)O:

19
NC(=O)/C=C/C(=O)CB(O)O
N 3.569 2.254 -0.378
C 2.746 1.317 -0.918
O 2.926 0.836 -2.019
C 1.604 0.929 -0.042
C 0.725 0.009 -0.444
C -0.422 -0.384 0.417
O -0.549 0.092 1.536
C -1.389 -1.395 -0.132
B -2.867 -1.308 0.444
O -3.160 -0.684 1.608
O -3.848 -1.918 -0.273
H 4.358 2.564 -0.914
H 3.405 2.641 0.531
H 1.480 1.398 0.928
H 0.846 -0.456 -1.413
H -1.378 -1.388 -1.221
H -0.994 -2.378 0.153
H -2.355 -0.291 1.976
H -4.701 -1.840 0.162

N=C/C=C/N:

11
N=C/C=C/N
N -1.344 -1.005 -2.011
C -0.701 -0.133 -1.328
C -0.212 -0.417 0.002
C 0.480 0.503 0.696
N 0.929 0.368 1.990
H -1.601 -0.620 -2.917
H -0.483 0.869 -1.709
H -0.422 -1.397 0.413
H 0.674 1.473 0.254
H 0.958 -0.568 2.357
H 1.720 0.927 2.252

COC[C@H]1C(=O)NC(=O)[C@@H]1P(C)C:

27
COC[C@H]1C(=O)NC(=O)[C@@H]1P(C)C
C 1.091 -2.780 -2.507
O 0.540 -1.705 -1.778
C 1.532 -0.810 -1.335
C 0.832 0.333 -0.628
C -0.059 1.072 -1.616
O 0.288 1.638 -2.622
N -1.354 0.973 -1.156
C -1.499 0.221 0.000
O -2.562 -0.058 0.499
C -0.113 -0.118 0.497
P 0.327 0.708 2.110
C -0.368 2.384 1.818
C -0.957 0.027 3.223
H 1.801 -3.345 -1.896
H 0.270 -3.428 -2.796
H 1.604 -2.422 -3.404
H 2.223 -1.310 -0.646
H 2.104 -0.418 -2.182
H 1.595 1.033 -0.275
H -2.144 1.326 -1.673
H -0.062 -1.194 0.665
H -1.436 2.361 1.592
H 0.163 2.877 1.003
H -0.215 2.978 2.717
H -0.773 -1.035 3.381
H -1.961 0.160 2.826
H -0.869 0.530 4.186

CSc1ccc([Si](C)(C)C)o1:

25
CSc1ccc([Si](C)(C)C)o1
C -1.676 -3.592 -1.274
S -0.290 -3.105 -2.329
C -0.203 -1.418 -1.940
C -0.333 -0.307 -2.715
C -0.082 0.806 -1.858
C 0.174 0.313 -0.611
Si 0.553 1.109 1.032
C 2.208 0.501 1.636
C -0.780 0.640 2.248
C 0.581 2.949 0.739
O 0.111 -1.064 -0.660
H -1.439 -3.404 -0.231
H -1.820 -4.659 -1.426
H -2.578 -3.056 -1.562
H -0.587 -0.302 -3.760
H -0.096 1.848 -2.128
H 2.446 0.921 2.615
H 3.003 0.781 0.945
H 2.210 -0.586 1.726
H -0.589 1.077 3.229
H -0.827 -0.443 2.366
H -1.758 0.983 1.908
H 0.793 3.479 1.669
H -0.377 3.309 0.363
H 1.353 3.223 0.019

N#C[C@](O)(CCc1ccccc1)c1ccccc1:

33
N#C[C@](O)(CCc1ccccc1)c1ccccc1
N -1.787 -0.551 -2.498
C -0.954 -0.191 -1.780
C 0.058 0.269 -0.794
O 0.826 -0.833 -0.361
C -0.673 0.966 0.373
C -1.861 0.206 0.972
C -1.514 -1.144 1.545
C -1.861 -2.317 0.874
C -1.498 -3.562 1.383
C -0.786 -3.647 2.573
C -0.441 -2.483 3.254
C -0.801 -1.243 2.743
C 1.004 1.262 -1.448
C 2.333 1.314 -1.040
C 3.185 2.276 -1.574
C 2.716 3.188 -2.512
C 1.388 3.133 -2.922
C 0.534 2.173 -2.392
H 0.263 -1.408 0.169
H 0.092 1.154 1.129
H -1.024 1.935 0.014
H -2.631 0.087 0.209
H -2.287 0.832 1.758
H -2.410 -2.252 -0.057
H -1.771 -4.459 0.847
H -0.502 -4.612 2.968
H 0.110 -2.543 4.182
H -0.528 -0.341 3.276
H 2.696 0.596 -0.321
H 4.218 2.308 -1.257
H 3.382 3.932 -2.927
H 1.018 3.831 -3.658
H -0.494 2.125 -2.727

C=C[C@H](O/C=C\C(N)=O)C(C)(C)C:

30
C=C[C@H](O/C=C\C(N)=O)C(C)(C)C
C -1.486 -1.819 1.039
C -1.120 -1.624 -0.227
C -0.032 -0.688 -0.666
O 0.688 -0.185 0.462
C 1.606 -1.028 0.992
C 2.169 -0.858 2.194
C 1.886 0.190 3.200
N 0.882 1.066 2.919
O 2.514 0.236 4.245
C -0.517 0.522 -1.484
C -1.403 1.432 -0.636
C 0.703 1.297 -1.976
C -1.308 0.018 -2.691
H -1.009 -1.296 1.856
H -2.274 -2.517 1.282
H -1.610 -2.176 -1.020
H 0.675 -1.243 -1.298
H 1.886 -1.863 0.358
H 2.927 -1.564 2.492
H 0.460 1.086 2.009
H 0.741 1.819 3.567
H -2.249 0.887 -0.220
H -0.840 1.877 0.185
H -1.788 2.244 -1.253
H 1.308 1.651 -1.142
H 0.385 2.162 -2.560
H 1.330 0.672 -2.615
H -0.736 -0.717 -3.262
H -2.254 -0.433 -2.395
H -1.531 0.854 -3.354